Computed tautomeric equilibria (isolated molecules, 298.15 K, machine-learned potential, ±2 kJ/mol):

tautomer A                  tautomer B                  ΔH (A to B) (kJ/mol)  ΔG (A to B) (kJ/mol)  B at equilibrium (%)
C=C(O)c1ccncc1C(=C)O        CC(=O)c1ccncc1C(C)=O        -92                   -96                   >99
C=C(O)c1ccncc1C(C)=O        CC(=O)c1ccncc1C(C)=O        -41                   -45                   >99
C=C(O)c1cnccc1C(C)=O        CC(=O)c1ccncc1C(C)=O        -45                   -49                   >99
C=C(O)c1ccncc1C(C)C         CC(=O)c1ccncc1C(C)C         -44                   -45                   >99
C=C(O)c1ccncc1C(F)(F)F      CC(=O)c1ccncc1C(F)(F)F      -41                   -43                   >99
C=C(O)c1ccncc1C(=N)O        CC(=O)c1ccncc1C(N)=O        -93                   -98                   >99
CC(=O)c1ccncc1C(=N)O        CC(=O)c1ccncc1C(N)=O        -51                   -51                   >99
C=C(O)c1ccncc1C(N)=O        CC(=O)c1ccncc1C(N)=O        -32                   -36                   >99
C=C(O)c1ccncc1Cc1ccccc1     CC(=O)c1ccncc1Cc1ccccc1     -47                   -49                   >99
C=C(O)c1ccncc1Cl            CC(=O)c1ccncc1Cl            -43                   -45                   >99
C=C(O)c1ccncc1F             CC(=O)c1ccncc1F             -44                   -45                   >99
C=C(O)c1ccncc1N(C)C         CC(=O)c1ccncc1N(C)C         -28                   -34                   >99
C=C(O)C1C=CN=CC1=O          CC(=O)c1ccncc1O             -168                  -166                  >99
CC(=O)C1C=CN=CC1=O          CC(=O)c1ccncc1O             -127                  -121                  >99
C=C(O)c1ccncc1O             CC(=O)c1ccncc1O             -66                   -66                   >99
C=C(O)c1ccncc1[N+](=O)[O-]  CC(=O)c1ccncc1[N+](=O)[O-]  -43                   -46                   >99
C=C(O)c1cnccc1-c1ccccc1     CC(=O)c1cnccc1-c1ccccc1     -46                   -49                   >99
C=C(O)c1cnccc1C#N           CC(=O)c1cnccc1C#N           -43                   -44                   >99